Bond lengths and angles, calculated (isolated molecules, atoms numbered as in the SMILES, hydrogens last)

**CC(=O)/C=C/C=C/C=C\C(=O)O**

bond,length (Å)
C1-C2,1.508
C2=O3,1.218
C2-C4,1.476
C4=C5,1.346
C5-C6,1.443
C6=C7,1.350
C7-C8,1.444
C8=C9,1.348
C9-C10,1.472
C10=O11,1.208
C10-O12,1.351

angle,value (degrees)
C1-C2-O3,121.3
C1-C2-C4,119.2
O3-C2-C4,119.5
C2-C4-C5,124.6
C4-C5-C6,123.1
C5-C6-C7,123.1
C6-C7-C8,121.1
C7-C8-C9,127.4
C8-C9-C10,124.7
C9-C10-O11,127.4
C9-C10-O12,110.6
O11-C10-O12,122.0

**CC(=O)/C=C/C=C\C=C/C(=O)O**

bond,length (Å)
C1-C2,1.505
C2=O3,1.216
C2-C4,1.485
C4=C5,1.345
C5-C6,1.444
C6=C7,1.354
C7-C8,1.446
C8=C9,1.348
C9-C10,1.473
C10=O11,1.207
C10-O12,1.352

angle,value (degrees)
C1-C2-O3,122.0
C1-C2-C4,116.3
O3-C2-C4,121.7
C2-C4-C5,121.0
C4-C5-C6,123.0
C5-C6-C7,126.4
C6-C7-C8,124.2
C7-C8-C9,126.6
C8-C9-C10,125.3
C9-C10-O11,127.6
C9-C10-O12,110.4
O11-C10-O12,121.9

**CC(=O)/C=C/C=C\C=C\C(=O)O**

bond,length (Å)
C1-C2,1.508
C2=O3,1.217
C2-C4,1.477
C4=C5,1.346
C5-C6,1.446
C6=C7,1.352
C7-C8,1.444
C8=C9,1.343
C9-C10,1.473
C10=O11,1.206
C10-O12,1.349

angle,value (degrees)
C1-C2-O3,121.3
C1-C2-C4,119.3
O3-C2-C4,119.4
C2-C4-C5,124.5
C4-C5-C6,122.3
C5-C6-C7,125.8
C6-C7-C8,125.4
C7-C8-C9,123.1
C8-C9-C10,119.8
C9-C10-O11,125.8
C9-C10-O12,111.5
O11-C10-O12,122.7

**C=C[C@H](O/C=C/CC#N)C(N)=O**

bond,length (Å)
C1=C2,1.330
C2-C3,1.495
C3-O4,1.424
O4-C5,1.360
C5=C6,1.334
C6-C7,1.506
C7-C8,1.462
C8#N9,1.156
C3-C10,1.534
C10-N11,1.353
C10=O12,1.214

angle,value (degrees)
C1-C2-C3,122.9
C2-C3-O4,107.3
C2-C3-C10,110.0
O4-C3-C10,111.6
C3-O4-C5,116.3
O4-C5-C6,127.2
C5-C6-C7,122.8
C6-C7-C8,113.4
C7-C8-N9,178.7
C3-C10-N11,114.4
C3-C10-O12,121.1
N11-C10-O12,124.4